A relaxed molecule: computed positions (pm); atoms in the order of the SMILES, hydrogens last

23
C9H12OSi
C -191.5 -219.1 -329.5
O -129.0 -139.7 -229.8
C -43.4 -208.9 -150.5
C 20.7 -156.2 -45.3
C 15.0 -20.6 8.4
C -66.2 81.0 -43.8
C -65.4 207.7 13.2
C 15.5 235.9 122.6
C 97.5 136.5 177.5
Si 203.3 171.0 326.7
C 95.8 9.9 118.8
H -251.0 -151.8 -390.3
H -256.3 -294.2 -284.2
H -116.9 -268.1 -392.3
H -28.2 -312.6 -177.8
H 86.5 -225.0 6.3
H -129.3 60.5 -128.8
H -128.5 285.2 -28.3
H 15.1 335.6 165.0
H 259.0 307.6 318.6
H 313.3 72.8 332.9
H 124.7 161.2 451.5
H 159.1 -68.5 158.9

Bonds of each atom but hydrogen, with their lengths:
C1: O2 142.0, H12 108.5, H13 109.0, H14 109.1
O2: C1 142.0, C3 135.7
C3: O2 135.7, C4 134.0, H15 108.3
C4: C3 134.0, C5 146.0, H16 108.3
C5: C4 146.0, C6 140.1, C11 140.2
C6: C5 140.1, C7 138.9, H17 107.8
C7: C6 138.9, C8 139.0, H18 108.2
C8: C7 139.0, C9 140.1, H19 108.3
C9: C8 140.1, Si10 186.1, C11 139.6
Si10: C9 186.1, H20 147.7, H21 147.6, H22 147.8
C11: C5 140.2, C9 139.6, H23 108.5

Double bond: C3=C4
Aromatic bonds: C5:C6, C5:C11, C6:C7, C7:C8, C8:C9, C9:C11

SMILES: CO/C=C\c1cccc([SiH3])c1